Geometry, calculated (gas phase, Å, at the energy minimum)

**O=C(CO)NCOc1ccccc1, C9H11NO3**

24
O=C(CO)NCOc1ccccc1 C9H11NO3
O 1.269 -2.132 -0.826
C 1.620 -1.028 -1.208
C 1.714 -0.726 -2.693
O 1.478 -1.885 -3.435
N 1.935 -0.006 -0.377
C 1.809 -0.067 1.055
O 0.932 0.917 1.549
C -0.415 0.766 1.327
C -1.199 1.852 1.713
C -2.574 1.800 1.551
C -3.177 0.671 1.001
C -2.387 -0.403 0.620
C -1.001 -0.369 0.778
H 2.705 -0.326 -2.921
H 0.975 0.047 -2.929
H 1.227 -2.557 -2.785
H 2.221 0.868 -0.783
H 2.760 0.162 1.527
H 1.499 -1.077 1.315
H -0.714 2.719 2.136
H -3.177 2.644 1.855
H -4.249 0.633 0.871
H -2.841 -1.284 0.190
H -0.412 -1.219 0.467

Rotational constants (GHz): 1.441, 0.455, 0.388

**N#Cc1ccc(/C(CO)=N\O)cc1, C9H8N2O2**

21
N#Cc1ccc(/C(CO)=N\O)cc1 C9H8N2O2
N -0.137 4.905 1.857
C -0.090 3.822 1.447
C -0.038 2.481 0.940
C 0.436 2.243 -0.352
C 0.486 0.947 -0.838
C 0.055 -0.121 -0.048
C 0.060 -1.503 -0.576
C -1.209 -2.311 -0.481
O -1.079 -3.619 -0.966
N 1.041 -2.094 -1.142
O 2.197 -1.317 -1.213
C -0.423 0.128 1.239
C -0.464 1.421 1.739
H 0.762 3.072 -0.963
H 0.860 0.759 -1.833
H -1.987 -1.775 -1.034
H -1.529 -2.342 0.565
H -0.191 -3.693 -1.334
H 2.827 -1.924 -1.609
H -0.751 -0.692 1.863
H -0.825 1.614 2.738

Rotational constants (GHz): 2.059, 0.393, 0.349

**CC(=O)[C@H]1CCC[C@H]1F, C7H11FO**

20
CC(=O)[C@H]1CCC[C@H]1F C7H11FO
C -2.289 -1.478 0.005
C -1.676 -0.183 -0.464
O -2.353 0.777 -0.747
C -0.159 -0.158 -0.579
C 0.454 1.211 -0.932
C 1.510 1.488 0.151
C 1.872 0.099 0.680
C 0.534 -0.604 0.714
F -0.191 -0.110 1.807
H -3.359 -1.463 -0.179
H -1.831 -2.330 -0.497
H -2.106 -1.584 1.074
H 0.092 -0.901 -1.343
H 0.916 1.168 -1.917
H -0.321 1.973 -0.967
H 1.077 2.077 0.958
H 2.372 2.030 -0.232
H 2.354 0.097 1.655
H 2.520 -0.424 -0.028
H 0.586 -1.684 0.841

Rotational constants (GHz): 2.676, 1.361, 1.085

**CC(=O)[C@H]1CCC[C@@H]1F, C7H11FO**

20
CC(=O)[C@H]1CCC[C@@H]1F C7H11FO
C -0.487 -0.521 -2.673
C -0.060 0.395 -1.557
O 0.697 1.324 -1.742
C -0.594 0.065 -0.181
C 0.231 -1.109 0.429
C 0.652 -0.618 1.820
C 0.772 0.893 1.634
C -0.445 1.227 0.801
F -1.570 1.231 1.635
H -0.371 -1.563 -2.376
H -1.547 -0.360 -2.875
H 0.091 -0.316 -3.568
H -1.649 -0.201 -0.257
H -0.338 -2.035 0.459
H 1.120 -1.289 -0.178
H 1.573 -1.083 2.162
H -0.129 -0.835 2.548
H 1.660 1.135 1.046
H 0.797 1.462 2.561
H -0.402 2.196 0.312

Rotational constants (GHz): 2.579, 1.195, 1.089

**CC(C)C[C@H](C=O)Oc1ccccc1, C12H16O2**

30
CC(C)C[C@H](C=O)Oc1ccccc1 C12H16O2
C 1.366 3.551 1.017
C 0.857 2.282 0.345
C 0.276 2.597 -1.027
C -0.164 1.604 1.257
C -0.736 0.308 0.701
C -1.669 -0.291 1.734
O -2.816 0.053 1.865
O 0.353 -0.564 0.452
C 0.097 -1.708 -0.252
C -1.164 -2.094 -0.697
C -1.298 -3.289 -1.406
C -0.198 -4.088 -1.673
C 1.060 -3.688 -1.223
C 1.210 -2.507 -0.517
H 1.793 3.337 1.997
H 0.553 4.266 1.153
H 2.134 4.031 0.411
H 1.696 1.595 0.216
H -0.617 3.218 -0.934
H 0.006 1.694 -1.575
H 1.000 3.142 -1.632
H 0.299 1.394 2.226
H -1.006 2.278 1.438
H -1.298 0.502 -0.215
H -1.205 -1.046 2.396
H -2.041 -1.497 -0.504
H -2.280 -3.586 -1.747
H -0.314 -5.011 -2.221
H 1.928 -4.301 -1.424
H 2.177 -2.181 -0.161

Rotational constants (GHz): 1.111, 0.390, 0.325

**Nc1cc([C@H](CO)[C@H](CO)N[C@@H]2CCCNC2)ncn1, C13H23N5O2**

43
Nc1cc([C@H](CO)[C@H](CO)N[C@@H]2CCCNC2)ncn1 C13H23N5O2
N -2.057 -4.849 -2.922
C -1.612 -3.564 -2.947
C -1.737 -2.718 -1.836
C -1.273 -1.427 -1.968
C -1.337 -0.448 -0.825
C -1.796 0.928 -1.328
O -0.813 1.598 -2.085
C 0.009 -0.362 -0.086
C 0.581 -1.732 0.258
O -0.298 -2.443 1.109
N -0.186 0.341 1.189
C 0.956 1.150 1.616
C 0.888 1.414 3.113
C 2.055 2.287 3.563
C 2.113 3.568 2.737
N 2.142 3.340 1.297
C 1.049 2.481 0.861
N -0.730 -0.986 -3.125
C -0.677 -1.870 -4.115
N -1.080 -3.135 -4.097
H -2.204 -5.290 -2.034
H -1.759 -5.433 -3.683
H -2.146 -3.066 -0.899
H -2.081 -0.819 -0.115
H -2.037 1.580 -0.488
H -2.717 0.797 -1.905
H -0.566 0.973 -2.783
H 0.715 0.163 -0.737
H 0.732 -2.335 -0.635
H 1.555 -1.597 0.739
H -0.545 -1.796 1.783
H -0.999 0.942 1.137
H 1.862 0.569 1.410
H 0.867 0.466 3.651
H -0.056 1.927 3.331
H 2.992 1.735 3.434
H 1.967 2.526 4.624
H 2.983 4.166 3.008
H 1.228 4.174 2.951
H 3.027 2.922 1.035
H 0.113 3.028 1.029
H 1.123 2.316 -0.214
H -0.249 -1.522 -5.047

Rotational constants (GHz): 0.785, 0.161, 0.144